Geometry (calculated, gas phase, Å, at the energy minimum)

40
C11H23N3OSSi
N 0.97 1.29 -1.66
C -0.21 -0.60 -0.42
H -1.11 -2.59 -0.43
C 0.74 -0.87 0.77
H 1.20 -2.93 -1.24
H 0.70 -0.72 -3.28
H -4.12 2.02 1.71
H 0.84 -1.93 1.01
N 2.98 -1.31 -0.16
C 2.17 1.96 -1.23
H 3.33 -1.55 0.76
H -3.40 2.50 0.17
C 0.53 -2.39 -1.90
H 4.28 0.06 -0.48
O 4.08 -0.80 -0.89
H -1.45 2.34 3.20
H 3.00 1.71 -1.88
S 2.55 1.34 0.47
C -0.95 2.05 2.27
H 0.53 -0.31 1.68
H -1.89 0.42 -0.96
H -3.02 -1.34 1.92
C -2.36 -0.65 2.42
C 1.22 -1.11 -2.40
H -0.80 2.96 1.68
C 1.02 -0.10 -1.28
H -1.47 -1.59 -1.84
H -2.84 -0.33 3.35
H -4.25 0.95 0.31
C -3.59 1.65 0.83
C 1.94 -0.32 -0.02
H 2.26 -1.26 -2.65
H 0.25 -3.06 -2.71
N -1.25 0.36 -0.17
H 2.03 3.04 -1.19
H -1.45 -1.19 2.70
H 0.17 1.70 -1.17
C -0.69 -1.87 -1.13
H 0.04 1.67 2.53
Si -1.99 0.83 1.33

Structure: C[Si](C)(C)N[C@@]12CCC[C@@]13NCS[C@@]3(NO)C2